**Calculated conformers (gas phase, atoms numbered as in the SMILES, hydrogens last, ±0.1 kcal/mol)**

C=C[C@H](CCO)C[C@@H](C=C)C(C)=O:

{"conformer": "1", "shape": "C1-C2-C3-C4 121°; C2-C3-C4-C5 171°; C3-C4-C5-O6 -54°; C4-C5-O6-H22 80°; C2-C3-C7-C8 -76°; hydrogen bond O6-H···O13 2.04 Å", "relative_energy_kcal_per_mol": 0.00}
{"conformer": "2", "shape": "C1-C2-C3-C4 -113°; C2-C3-C4-C5 65°; C3-C4-C5-O6 58°; C4-C5-O6-H22 62°; C2-C3-C7-C8 -61°", "relative_energy_kcal_per_mol": 1.31}
{"conformer": "3", "shape": "C1-C2-C3-C4 -114°; C2-C3-C4-C5 65°; C3-C4-C5-O6 58°; C4-C5-O6-H22 60°; C2-C3-C7-C8 -61°", "relative_energy_kcal_per_mol": 2.65}
{"conformer": "4", "shape": "C1-C2-C3-C4 -117°; C2-C3-C4-C5 171°; C3-C4-C5-O6 -172°; C4-C5-O6-H22 -65°; C2-C3-C7-C8 -56°", "relative_energy_kcal_per_mol": 2.72}
{"conformer": "5", "shape": "C1-C2-C3-C4 9°; C2-C3-C4-C5 74°; C3-C4-C5-O6 -176°; C4-C5-O6-H22 -180°; C2-C3-C7-C8 62°", "relative_energy_kcal_per_mol": 3.73}

CC(=O)OCNC(=O)[C@H](N)OC(C)=O:

{"conformer": "1", "shape": "C1-C2-O4-C5 179°; C2-O4-C5-N6 -71°; O4-C5-N6-C7 -91°; C5-N6-C7-O8 -1°; N6-C7-C9-N10 -172°; hydrogen bond N6-H···O14 2.08 Å; hydrogen bond N10-H···O8 2.15 Å", "relative_energy_kcal_per_mol": 0.00}
{"conformer": "2", "shape": "C1-C2-O4-C5 -177°; C2-O4-C5-N6 -69°; O4-C5-N6-C7 -97°; C5-N6-C7-O8 0°; N6-C7-C9-N10 162°", "relative_energy_kcal_per_mol": 1.42}
{"conformer": "3", "shape": "C1-C2-O4-C5 -177°; C2-O4-C5-N6 -180°; O4-C5-N6-C7 -85°; C5-N6-C7-O8 -5°; N6-C7-C9-N10 -39°", "relative_energy_kcal_per_mol": 1.69}
{"conformer": "4", "shape": "C1-C2-O4-C5 177°; C2-O4-C5-N6 -177°; O4-C5-N6-C7 88°; C5-N6-C7-O8 8°; N6-C7-C9-N10 -31°", "relative_energy_kcal_per_mol": 1.91}
{"conformer": "5", "shape": "C1-C2-O4-C5 178°; C2-O4-C5-N6 -179°; O4-C5-N6-C7 88°; C5-N6-C7-O8 7°; N6-C7-C9-N10 -30°", "relative_energy_kcal_per_mol": 1.92}

OCCc1cccc(/C=C/OC(F)(F)F)c1:

{"conformer": "1", "shape": "H17-O1-C2-C3 62°; O1-C2-C3-C4 -62°; C2-C3-C4-C5 -84°; C7-C8-C9-C10 -163°; C9-C10-O11-C12 -163°", "relative_energy_kcal_per_mol": 0.00}
{"conformer": "2", "shape": "H17-O1-C2-C3 -60°; O1-C2-C3-C4 62°; C2-C3-C4-C5 -93°; C7-C8-C9-C10 20°; C9-C10-O11-C12 -169°", "relative_energy_kcal_per_mol": 0.04}
{"conformer": "3", "shape": "H17-O1-C2-C3 60°; O1-C2-C3-C4 -62°; C2-C3-C4-C5 93°; C7-C8-C9-C10 -18°; C9-C10-O11-C12 179°", "relative_energy_kcal_per_mol": 0.05}
{"conformer": "4", "shape": "H17-O1-C2-C3 -61°; O1-C2-C3-C4 62°; C2-C3-C4-C5 83°; C7-C8-C9-C10 21°; C9-C10-O11-C12 -166°", "relative_energy_kcal_per_mol": 0.06}
{"conformer": "5", "shape": "H17-O1-C2-C3 60°; O1-C2-C3-C4 -62°; C2-C3-C4-C5 94°; C7-C8-C9-C10 160°; C9-C10-O11-C12 -175°", "relative_energy_kcal_per_mol": 0.10}

CC(=O)Nc1cnc2ccccc2c1:

{"conformer": "1", "shape": "C1-C2-N4-C5 -178°; C2-N4-C5-C6 179°", "relative_energy_kcal_per_mol": 0.00}
{"conformer": "2", "shape": "C1-C2-N4-C5 178°; C2-N4-C5-C6 3°", "relative_energy_kcal_per_mol": 1.97}
{"conformer": "3", "shape": "C1-C2-N4-C5 5°; C2-N4-C5-C6 -57°", "relative_energy_kcal_per_mol": 3.53}
{"conformer": "4", "shape": "C1-C2-N4-C5 -1°; C2-N4-C5-C6 -180°", "relative_energy_kcal_per_mol": 4.07}

C[C@H](c1ccnnc1)c1cccc2ccccc12:

{"conformer": "1", "shape": "C1-C2-C3-C4 -90°; C1-C2-C9-C10 14°", "relative_energy_kcal_per_mol": 0.00}
{"conformer": "2", "shape": "C1-C2-C3-C4 91°; C1-C2-C9-C10 14°", "relative_energy_kcal_per_mol": 0.64}
{"conformer": "3", "shape": "C1-C2-C3-C4 -11°; C1-C2-C9-C10 97°", "relative_energy_kcal_per_mol": 0.92}
{"conformer": "4", "shape": "C1-C2-C3-C4 -166°; C1-C2-C9-C10 -109°", "relative_energy_kcal_per_mol": 1.43}
{"conformer": "5", "shape": "C1-C2-C3-C4 10°; C1-C2-C9-C10 -108°", "relative_energy_kcal_per_mol": 1.54}

COCCOC(=O)/C=C/C(C)C:

{"conformer": "1", "shape": "C1-O2-C3-C4 -178°; O2-C3-C4-O5 71°; C3-C4-O5-C6 -180°; C4-O5-C6-O7 0°; O5-C6-C8-C9 -179°", "relative_energy_kcal_per_mol": 0.00}
{"conformer": "2", "shape": "C1-O2-C3-C4 177°; O2-C3-C4-O5 -70°; C3-C4-O5-C6 -179°; C4-O5-C6-O7 1°; O5-C6-C8-C9 -178°", "relative_energy_kcal_per_mol": 0.01}
{"conformer": "3", "shape": "C1-O2-C3-C4 75°; O2-C3-C4-O5 62°; C3-C4-O5-C6 -100°; C4-O5-C6-O7 -6°; O5-C6-C8-C9 -179°", "relative_energy_kcal_per_mol": 0.05}
{"conformer": "4", "shape": "C1-O2-C3-C4 -177°; O2-C3-C4-O5 68°; C3-C4-O5-C6 81°; C4-O5-C6-O7 1°; O5-C6-C8-C9 1°", "relative_energy_kcal_per_mol": 0.05}
{"conformer": "5", "shape": "C1-O2-C3-C4 -177°; O2-C3-C4-O5 -172°; C3-C4-O5-C6 -83°; C4-O5-C6-O7 1°; O5-C6-C8-C9 -179°", "relative_energy_kcal_per_mol": 0.06}